Computed forces (±0.009 eV/Å), one bond to hydrogen stretched or pressed. Atoms in the order of the SMILES, hydrogens last

| molecule | bond | relaxed length (Å) | length (Å) | force on H, away from its neighbour (eV/Å) | energy above the relaxed shape (eV) |
| --- | --- | --- | --- | --- | --- |
| CP(C)CC(=O)/C=C(/O)P(C)C | C3–H16 | 1.09 | 1.41 | -4.48 | 0.99 |